Bond strengths (calculated, gas phase, 298.15 K, ±0.02 eV)

CCc1ccc2nc[nH]c2c1:

bond: radicals formed; bond dissociation enthalpy (eV)
- C-H: CCc1ccc2n[c][nH]c2c1 + [H]; 5.014
- C-H: CCc1c[c]c2nc[nH]c2c1 + [H]; 4.956
- C-H: CCc1[c]c2[nH]cnc2cc1 + [H]; 4.913
- C-H: CCc1[c]cc2nc[nH]c2c1 + [H]; 4.893
- C-C: [CH2]C + [c]1ccc2nc[nH]c2c1; 4.435
- C-H: [CH2]Cc1ccc2nc[nH]c2c1 + [H]; 4.411
- N-H: CCc1ccc2c(c1)[N]C=N2 + [H]; 4.265
- C-H: C[CH]c1ccc2nc[nH]c2c1 + [H]; 3.784
- C-C: [CH3] + [CH2]c1ccc2nc[nH]c2c1; 3.337

CC(=O)Oc1ccnc(C(=O)O)n1:

- C-H: CC(=O)Oc1[c]cnc(C(=O)O)n1 + [H]; 4.984
- O-H: CC(=O)Oc1ccnc(C([O])=O)n1 + [H]; 4.793
- C-O: CC(=O)Oc1ccnc([C]=O)n1 + [OH]; 4.770
- C-H: CC(=O)Oc1c[c]nc(C(=O)O)n1 + [H]; 4.729
- C-C: CC(=O)Oc1ccn[c]n1 + O=[C]O; 4.295
- C-O: CC([O])=O + O=C(O)c1n[c]ccn1; 4.288
- C-H: [CH2]C(=O)Oc1ccnc(C(=O)O)n1 + [H]; 4.271
- C-C: [CH3] + O=[C]Oc1ccnc(C(=O)O)n1; 4.063
- C-O: C[C]=O + [O]c1ccnc(C(=O)O)n1; 3.776

CN(C)C1CC(=O)N(CN)C1:

- N-H: CN(C)C1CC(=O)N(C[NH])C1 + [H]; 4.399
- C-H: CN(C)C1[CH]C(=O)N(CN)C1 + [H]; 4.206
- C-H: [CH2]N(C)C1CC(=O)N(CN)C1 + [H]; 4.074
- C-H: CN(C)C1[CH]N(CN)C(=O)C1 + [H]; 4.049
- C-H: CN(C)[C]1CC(=O)N(CN)C1 + [H]; 3.961
- C-N: CN(C)C1C[N]C(=O)C1 + [CH2]N; 3.932
- C-H: CN(C)C1CC(=O)N([CH]N)C1 + [H]; 3.917
- C-N: [CH2]N1CC(N(C)C)CC1=O + [NH2]; 3.530
- C-N: [CH3] + C[N]C1CC(=O)N(CN)C1; 3.418
- C-N: C[N]C + NCN1C[CH]CC1=O; 3.413